Calculated conformers (isolated molecules, atoms numbered as in the SMILES, hydrogens last, ±0.4 kJ/mol)

C(=C\n1ccnc1)/[C@H]1CCC[C@H]2CCCO[C@H]2C1

conformer,shape,energy above the lowest (kJ/mol)
1,C1-C2-N3-C4 1°; C2-C1-C8-C9 113°; C11 on C12 axial; C18 on C17 equatorial,0.0
2,C1-C2-N3-C4 -169°; C2-C1-C8-C9 112°; C11 on C12 axial; C18 on C17 equatorial,3.2
3,C1-C2-N3-C4 -2°; C2-C1-C8-C9 -113°; C11 on C12 axial; C18 on C17 equatorial,6.6
4,C1-C2-N3-C4 178°; C2-C1-C8-C9 -111°; C11 on C12 axial; C18 on C17 equatorial,10.1
5,C1-C2-N3-C4 1°; C2-C1-C8-C9 117°,11.2

C(=C/n1ccnc1OCN1CCCCOC1)/c1cnnnc1

conformer,shape,energy above the lowest (kJ/mol)
1,C1-C2-N3-C4 29°; N6-C7-O8-C9 6°; C7-O8-C9-N10 -179°; O8-C9-N10-C11 71°; C2-C1-C17-C18 -148°,0.0
2,C1-C2-N3-C4 28°; N6-C7-O8-C9 10°; C7-O8-C9-N10 174°; O8-C9-N10-C11 72°; C2-C1-C17-C18 -148°,0.0
3,C1-C2-N3-C4 31°; N6-C7-O8-C9 1°; C7-O8-C9-N10 -97°; O8-C9-N10-C11 81°; C2-C1-C17-C18 37°,1.4
4,C1-C2-N3-C4 -29°; N6-C7-O8-C9 -3°; C7-O8-C9-N10 -178°; O8-C9-N10-C11 67°; C2-C1-C17-C18 149°,12.0

C(=C\n1ccnc1OCN1CCCCOC1)/c1cnnnc1

conformer,shape,energy above the lowest (kJ/mol)
1,C1-C2-N3-C4 10°; N6-C7-O8-C9 37°; C7-O8-C9-N10 151°; O8-C9-N10-C11 72°; C2-C1-C17-C18 -162°,0.0
2,C1-C2-N3-C4 -171°; N6-C7-O8-C9 8°; C7-O8-C9-N10 -173°; O8-C9-N10-C11 74°; C2-C1-C17-C18 -163°,0.4
3,C1-C2-N3-C4 173°; N6-C7-O8-C9 -24°; C7-O8-C9-N10 -114°; O8-C9-N10-C11 70°; C2-C1-C17-C18 -177°,1.9
4,C1-C2-N3-C4 2°; N6-C7-O8-C9 -13°; C7-O8-C9-N10 -73°; O8-C9-N10-C11 -71°; C2-C1-C17-C18 -168°,7.6
5,C1-C2-N3-C4 -1°; N6-C7-O8-C9 3°; C7-O8-C9-N10 -178°; O8-C9-N10-C11 -72°; C2-C1-C17-C18 -7°,11.8

C(=C/n1cnc2nnccc21)/c1ccccc1

conformer,shape,energy above the lowest (kJ/mol)
1,C1-C2-N3-C4 140°; C2-C1-C12-C13 -37°,0.0
2,C1-C2-N3-C4 -142°; C2-C1-C12-C13 34°,0.0
3,C1-C2-N3-C4 -46°; C2-C1-C12-C13 145°,1.8